Computed enthalpies of isomers (isolated molecules, 298.15 K):

C8H10O5 (±1 kJ/mol):

isomer                          enthalpy above the lowest of these (kJ/mol)
CC(=O)O[C@@H](C=O)/C=C/CC(=O)O  0.0
CC(=O)O[C@@H](C=O)/C=C\CC(=O)O  3.9

C15H17ClO (±1.1 kJ/mol):

isomer                               enthalpy above the lowest of these (kJ/mol)
C=C[C@@H](O/C=C/C1CCC1)c1ccc(Cl)cc1  0.0
C=C[C@@H](O/C=C\C1CCC1)c1ccc(Cl)cc1  3.6

C6H10O4 (±0.8 kJ/mol):

isomer              enthalpy above the lowest of these (kJ/mol)
COCC(=O)/C=C(\O)OC  0.0
COCC(=O)/C=C(/O)OC  67.8

C11H18N6 (±1.1 kJ/mol):

isomer                           enthalpy above the lowest of these (kJ/mol)
NNc1nccc(/C=N/[C@@H]2CCCCCN2)n1  0.0
NNc1nccc(/C=N\[C@@H]2CCCCCN2)n1  13.0

C14H19NS (±3 kJ/mol):

isomer                                  enthalpy above the lowest of these (kJ/mol)
c1cc2c(c(S[C@@H]3CCCN3)c1)CCCC2         0.0
c1cc2c(cn1)CCC[C@@H]1SCCCC[C@@H]21      5.9
C=C[C@@H](S/C=C/c1ccncc1)C(C)(C)C       115.7
c1ccc(CC[N@@]2[C@@H]3CCCCS[C@@H]32)cc1  118.0

C14H10FNO2 (±1.2 kJ/mol):

isomer                                  enthalpy above the lowest of these (kJ/mol)
O=[N+]([O-])c1ccc(/C=C/c2ccc(F)cc2)cc1  0.0
O=[N+]([O-])c1ccc(/C=C\c2ccc(F)cc2)cc1  12.3

C12H11NO4 (±1.1 kJ/mol):

isomer                                            enthalpy above the lowest of these (kJ/mol)
O=C[C@@H](/C=C/[C@@H]1CO1)c1ccc([N+](=O)[O-])cc1  0.0
O=C[C@@H](/C=C\[C@@H]1CO1)c1ccc([N+](=O)[O-])cc1  0.5
O=C[C@@H](/C=C\[C@H]1CO1)c1ccc([N+](=O)[O-])cc1   0.6
O=C[C@@H](/C=C/[C@H]1CO1)c1ccc([N+](=O)[O-])cc1   1.1

C8H12FNS (±0.9 kJ/mol):

isomer                            enthalpy above the lowest of these (kJ/mol)
C=C[C@@H]1C[C@@]2(F)SCNC[C@@H]12  0.0
C=C[C@@H]1C[C@]2(F)SCNC[C@H]12    22.1
C=C[C@@H]1C[C@]2(F)SCNC[C@@H]12   34.1
C=C[C@@H]1C[C@@]2(F)SCNC[C@H]12   42.1